## Geometry of C=C[C@H](O/C=C\N)c1ccc(F)cc1, C11H12FNO (computed, gas phase, Å, at the energy minimum)

26
C=C[C@H](O/C=C\N)c1ccc(F)cc1 C11H12FNO
C -2.108 2.563 0.243
C -0.937 2.194 0.756
C 0.098 1.387 0.032
O -0.393 1.083 -1.265
C 0.554 0.508 -2.085
C 0.195 -0.454 -2.935
N -1.114 -0.920 -3.074
C 0.448 0.128 0.797
C 1.725 -0.068 1.308
C 2.046 -1.228 2.008
C 1.064 -2.184 2.174
F 1.360 -3.311 2.842
C -0.219 -2.024 1.675
C -0.521 -0.856 0.989
H -2.380 2.302 -0.769
H -2.808 3.138 0.830
H -0.672 2.462 1.772
H 1.011 1.989 -0.067
H 1.555 0.915 -2.044
H 0.925 -0.850 -3.624
H -1.176 -1.906 -3.266
H -1.698 -0.660 -2.294
H 2.485 0.689 1.156
H 3.034 -1.397 2.410
H -0.954 -2.799 1.834
H -1.518 -0.702 0.598

Rotational constants (GHz): 0.958, 0.444, 0.368